**Reaction thermochemistry, computed (isolated molecules, 298.15 K, ±4 kJ/mol)**

| reaction | heat of reaction (kJ/mol) | ΔG (kJ/mol) |
| --- | --- | --- |
| Clc1cc2ccc(Cc3ccccc3)cc2o1 + O[N+](=O)[O-] (nitric acid) = O=[N+]([O-])c1cc2cc(Cl)oc2cc1Cc1ccccc1 + O (water) | -116.8 | -108.7 |
| Clc1cc2ccc(Cc3ccccc3)cc2o1 + ClCl (chlorine) = Clc1cc2ccc(C(Cl)c3ccccc3)cc2o1 + Cl (hydrogen chloride) | -117.2 | -114.1 |
| Clc1cc2ccc(Cc3ccccc3)cc2o1 + ClCl (chlorine) = Clc1ccc(Cc2ccc3cc(Cl)oc3c2)cc1 + Cl (hydrogen chloride) | -122.7 | -119.6 |
| Clc1cc2ccc(Cc3ccccc3)cc2o1 + ClCl (chlorine) = Clc1cc2cc(Cl)c(Cc3ccccc3)cc2o1 + Cl (hydrogen chloride) | -122.8 | -120.6 |
| Clc1cc2ccc(Cc3ccccc3)cc2o1 + O[N+](=O)[O-] (nitric acid) = O=[N+]([O-])c1c(Cc2ccccc2)ccc2cc(Cl)oc12 + O (water) | -99.8 | -92.3 |
| Clc1cc2ccc(Cc3ccccc3)cc2o1 + C (methane) = Cc1ccc2cc(Cl)oc2c1 + Cc1ccccc1 (toluene) | 11.3 | -5.5 |